## Bonds broken and formed (computed, isolated molecules, 298.15 K, bond dissociation enthalpies in kJ/mol, machine-learned potential, ±3 kJ/mol)

NCC(=O)NCc1ccc(F)cc1 + CCl -> Cc1ccc(F)cc1 + NCC(=O)NCCl
Broken: C-C in NCC(=O)NCc1ccc(F)cc1 404.6, C-Cl in CCl 349.7
Formed: C-C in Cc1ccc(F)cc1 434.4, C-Cl in NCC(=O)NCCl 326.3
ΔH = 754.3 - 760.7 = -6.4 kJ/mol

NCC(=O)NCc1ccc([N+](=O)[O-])cc1 + C -> CNCc1ccc([N+](=O)[O-])cc1 + NCC=O
Broken: N-C in NCC(=O)NCc1ccc([N+](=O)[O-])cc1 410.4, C-H in C 438.0
Formed: N-C in CNCc1ccc([N+](=O)[O-])cc1 343.9, C-H in NCC=O 371.8
ΔH = 848.4 - 715.7 = 132.7 kJ/mol